Proton affinities, calculated (gas phase, 298.15 K, ±2 kJ/mol)

COC(=O)c1ncc([N+](=O)[O-])cn1:

ion formed	atom	proton affinity (kJ/mol)
COC(=O)c1ncc([N+](=O)[O-])c[nH+]1	N	861
COC(=[OH+])c1ncc([N+](=O)[O-])cn1	O	835
C[OH+]C(=O)c1ncc([N+](=O)[O-])cn1	O	757

COc1cnc(Br)nc1:

ion formed	atom	proton affinity (kJ/mol)
COc1cnc(Br)[nH+]c1	N	889
C[OH+]c1cnc(Br)nc1	O	715

COc1cnc(C#N)nc1:

ion formed	atom	proton affinity (kJ/mol)
COc1cnc(C#N)[nH+]c1	N	851
COc1cnc(C#[NH+])nc1	N	811
C[OH+]c1cnc(C#N)nc1	O	685

COc1cnc(C(=O)O)nc1:

ion formed	atom	proton affinity (kJ/mol)
COc1cnc(C(=O)O)[nH+]c1	N	904
COc1cnc(C(O)=[OH+])nc1	O	875
COc1cnc(C(=O)[OH2+])nc1	O	777
C[OH+]c1cnc(C(=O)O)nc1	O	700

COc1cnc(C(C)(C)C)nc1:

ion formed	atom	proton affinity (kJ/mol)
COc1cnc(C(C)(C)C)[nH+]c1	N	943
C[OH+]c1cnc(C(C)(C)C)nc1	O	746

COc1cnc(C(C)C)nc1:

ion formed	atom	proton affinity (kJ/mol)
COc1cnc(C(C)C)[nH+]c1	N	934
C[OH+]c1cnc(C(C)C)nc1	O	744

COc1cnc(C(F)(F)F)nc1:

ion formed	atom	proton affinity (kJ/mol)
COc1cnc(C(F)(F)F)[nH+]c1	N	870
C[OH+]c1cnc(C(F)(F)F)nc1	O	696

COc1cnc(C(N)=O)nc1:

ion formed	atom	proton affinity (kJ/mol)
COc1cnc(C(N)=[OH+])nc1	O	937
COc1cnc(C(N)=O)[nH+]c1	N	935
C[OH+]c1cnc(C(N)=O)nc1	O	713

COc1cnc(C=O)nc1:

ion formed	atom	proton affinity (kJ/mol)
COc1cnc(C=O)[nH+]c1	N	906
COc1cnc(C=[OH+])nc1	O	859
C[OH+]c1cnc(C=O)nc1	O	704

COc1cnc(CO)nc1:

ion formed	atom	proton affinity (kJ/mol)
COc1cnc(CO)[nH+]c1	N	934
C[OH+]c1cnc(CO)nc1	O	722

COc1cnc(Cc2ccccc2)nc1:

ion formed	atom	proton affinity (kJ/mol)
COc1cnc(Cc2ccccc2)[nH+]c1	N	949
C[OH+]c1cnc(Cc2ccccc2)nc1	O	745